**Geometry and vibrations, computed (gas phase, Å, at the energy minimum)**

**C#CC[Si](C)(C)c1cncc(C(F)F)n1, C10H12F2N2Si**

27
C10H12F2N2Si
H -1.87 -0.36 2.18
H -1.72 1.16 -2.44
H -1.66 2.88 0.66
Si -1.42 0.53 -0.07
C 2.66 -1.81 2.00
C 0.60 -1.02 -1.51
H 3.28 -2.58 -0.57
H -3.31 0.42 1.52
C -0.81 2.23 0.46
C -2.33 0.65 -1.69
H -2.59 -0.34 -2.07
F 3.99 -1.55 1.84
H -2.85 -1.19 0.98
C 0.05 2.81 -0.56
H -0.26 2.12 1.40
H 1.37 3.59 -2.23
N 0.82 -0.79 0.85
F 2.56 -3.13 2.30
H 2.28 -1.23 2.83
C 0.13 -0.53 -0.29
H -3.25 1.22 -1.56
N 1.71 -1.75 -1.63
C 0.75 3.21 -1.46
C -2.46 -0.22 1.28
C 1.92 -1.51 0.73
H 0.06 -0.81 -2.42
C 2.37 -1.99 -0.50

Harmonic vibrations (cm^-1): 7, 16, 35, 77, 85, 106, 126, 151, 168, 173, 183, 189, 206, 243, 266, 324, 330, 363, 415, 437, 465, 576, 614, 618, 637, 648, 653, 695, 702, 718, 756, 769, 786, 817, 853, 865, 914, 923, 963, 982, 1032, 1095, 1137, 1163, 1168, 1182, 1186, 1233, 1290, 1293, 1296, 1377, 1383, 1442, 1443, 1458, 1461, 1464, 1468, 1474, 1583, 1614, 2164, 3030, 3033, 3037, 3086, 3113, 3117, 3120, 3124, 3129, 3180, 3191, 3462
Zero-point energy: 525.7 kJ/mol
Entropy at 298.15 K (vibrations below 60 cm^-1 counted as 60): 551.2 J/(mol K)
Rotational constants (GHz): 0.835, 0.306, 0.293

**CSC1CCN(C(C)C)CC1, C9H19NS**

30
C9H19NS
H -2.30 -1.28 0.38
C 1.71 2.83 0.96
H -3.55 -3.34 -2.66
H 0.67 -0.51 -2.61
C 0.10 -0.09 -1.78
C 1.04 0.33 -0.66
H 2.47 2.65 0.20
H 2.98 0.43 1.35
C 2.20 0.64 2.08
C -1.63 -0.54 -0.05
H -2.21 -3.68 -1.56
H -0.38 -2.02 -0.99
S -2.03 -1.53 -2.63
H 1.80 -0.30 2.44
H -0.08 -1.00 1.36
C -0.62 -0.11 1.00
H -1.13 0.33 1.85
C -0.91 -1.10 -1.27
H 0.93 3.46 0.52
C 1.11 1.53 1.48
H -2.23 0.32 -0.36
H 0.41 1.79 2.28
H 2.67 1.15 2.92
H -3.53 -2.60 -1.05
H -0.43 0.79 -2.15
H 1.63 -0.55 -0.35
H 1.74 1.07 -1.03
N 0.29 0.89 0.45
H 2.18 3.38 1.77
C -2.91 -2.92 -1.89

Harmonic vibrations (cm^-1): 48, 66, 71, 146, 160, 192, 210, 229, 246, 255, 294, 314, 331, 380, 432, 462, 476, 506, 585, 741, 757, 794, 829, 874, 908, 925, 943, 951, 973, 979, 996, 1012, 1055, 1086, 1118, 1134, 1148, 1158, 1177, 1210, 1224, 1247, 1284, 1298, 1328, 1340, 1358, 1359, 1370, 1379, 1385, 1400, 1404, 1423, 1428, 1476, 1479, 1491, 1491, 1494, 1495, 1503, 1508, 1510, 1520, 2912, 2923, 3010, 3032, 3036, 3040, 3041, 3042, 3044, 3071, 3094, 3095, 3097, 3109, 3115, 3116, 3128, 3129, 3144
Zero-point energy: 715.0 kJ/mol
Entropy at 298.15 K (vibrations below 60 cm^-1 counted as 60): 466.3 J/(mol K)
Rotational constants (GHz): 2.527, 0.426, 0.401

**N#CCC(=O)c1ccncc1CCc1cccnn1, C14H12N4O**

31
C14H12N4O
C 2.83 -1.23 -1.31
H 0.42 1.45 -3.03
N 0.72 0.74 1.40
H -0.15 -2.17 2.85
H 3.68 -0.53 1.82
C 0.50 -1.40 2.45
C -0.62 0.43 -1.44
H -2.01 -0.58 2.62
H 2.36 -2.41 2.83
H -1.34 3.13 -3.35
C 1.85 -0.22 -1.69
C -1.79 0.44 -0.66
H -3.62 1.51 -0.35
C -2.12 -0.49 0.48
H -1.79 -1.50 0.26
H -3.20 -0.51 0.58
N -2.57 2.40 -1.87
C 2.60 -0.49 1.89
C 1.87 -1.53 2.44
C -0.46 1.42 -2.41
H 1.89 -0.08 -2.77
H 2.11 0.73 -1.21
N 3.62 -2.02 -0.99
O 0.21 -1.73 -0.85
C -0.04 -0.23 1.91
N 2.05 0.61 1.38
C 0.43 -0.62 -1.27
H -1.74 1.04 1.97
C -2.71 1.46 -0.93
C -1.45 2.37 -2.59
C -1.53 -0.02 1.82

Harmonic vibrations (cm^-1): 29, 51, 54, 73, 89, 100, 124, 133, 150, 220, 228, 297, 323, 354, 365, 374, 382, 403, 425, 465, 515, 548, 586, 594, 615, 638, 677, 766, 767, 779, 797, 818, 829, 832, 930, 944, 947, 950, 959, 962, 993, 1012, 1021, 1027, 1036, 1071, 1098, 1112, 1147, 1179, 1192, 1215, 1228, 1239, 1242, 1251, 1280, 1281, 1335, 1356, 1363, 1384, 1432, 1440, 1444, 1474, 1489, 1499, 1528, 1600, 1601, 1633, 1634, 1761, 2308, 3053, 3059, 3062, 3109, 3110, 3143, 3154, 3183, 3192, 3202, 3212, 3219
Zero-point energy: 626.2 kJ/mol
Entropy at 298.15 K (vibrations below 60 cm^-1 counted as 60): 538.8 J/(mol K)
Rotational constants (GHz): 0.630, 0.350, 0.270

**FC(F)(F)O[C@H]1CC[C@H]2OCSC[C@@H]21, C8H11F3O2S**

25
C8H11F3O2S
C -0.57 3.25 0.20
C -1.20 0.34 1.41
H -0.92 -0.34 -1.21
H -2.21 0.68 1.20
C 1.17 -0.08 -1.56
F 0.73 3.57 0.23
C -0.24 0.94 0.36
H 1.26 -3.75 -1.54
H -0.94 -1.70 2.21
H 1.05 0.74 -2.28
H 2.17 -2.60 -0.52
H 1.06 -1.26 0.90
O 0.12 -2.63 -0.31
C 0.12 -1.37 0.34
H 0.70 1.25 0.80
H 2.10 0.09 -1.01
H -0.94 0.69 2.41
F -1.21 4.17 -0.51
S 1.31 -1.61 -2.53
C 1.27 -2.75 -1.12
O -0.80 2.06 -0.35
C -1.07 -1.19 1.26
C -0.01 -0.20 -0.62
H -1.95 -1.61 0.77
F -1.01 3.32 1.47

Harmonic vibrations (cm^-1): 27, 46, 71, 108, 139, 178, 191, 296, 302, 344, 352, 396, 455, 477, 480, 525, 572, 599, 632, 665, 696, 726, 760, 794, 839, 882, 925, 947, 988, 1002, 1027, 1040, 1090, 1108, 1123, 1149, 1153, 1176, 1185, 1222, 1231, 1264, 1272, 1276, 1291, 1315, 1321, 1330, 1339, 1344, 1358, 1404, 1418, 1444, 1476, 1482, 1495, 1518, 2939, 3008, 3034, 3045, 3065, 3074, 3085, 3115, 3124, 3141, 3141
Zero-point energy: 508.6 kJ/mol
Entropy at 298.15 K (vibrations below 60 cm^-1 counted as 60): 467.3 J/(mol K)
Rotational constants (GHz): 1.217, 0.338, 0.284

**FC(F)(F)O[C@H]1CC[C@@H]2OCSC[C@@H]21, C8H11F3O2S**

25
C8H11F3O2S
C 0.43 -0.05 0.77
H 1.71 1.76 -1.19
H -0.32 -2.53 -0.22
F 2.56 -1.69 3.00
S -2.36 -1.35 -0.49
C 0.71 1.83 -0.77
C -0.63 -1.72 -0.88
H -2.28 -0.13 -2.55
H -0.06 0.69 -2.49
H 0.32 2.84 -0.96
C 1.44 -1.09 2.62
H 1.26 -0.74 -1.05
H -3.44 0.55 -1.38
O -1.52 1.13 -1.10
C 0.72 1.46 0.72
C -2.44 0.14 -1.50
F 0.42 -1.90 2.90
H -0.46 -0.28 1.35
O 1.54 -0.81 1.32
C 0.26 -0.50 -0.68
C -0.18 0.77 -1.40
H -0.56 -2.07 -1.90
H 1.66 1.68 1.21
F 1.28 0.00 3.38
H -0.07 2.00 1.26

Harmonic vibrations (cm^-1): 27, 32, 66, 128, 139, 176, 220, 296, 324, 330, 346, 389, 435, 472, 495, 590, 618, 637, 668, 673, 706, 741, 768, 810, 853, 871, 886, 932, 956, 970, 1012, 1037, 1067, 1084, 1106, 1110, 1132, 1182, 1187, 1218, 1228, 1269, 1274, 1291, 1304, 1313, 1317, 1330, 1344, 1347, 1357, 1388, 1393, 1435, 1473, 1481, 1482, 1499, 3005, 3015, 3035, 3050, 3066, 3085, 3103, 3107, 3126, 3138, 3141
Zero-point energy: 508.9 kJ/mol
Entropy at 298.15 K (vibrations below 60 cm^-1 counted as 60): 463.3 J/(mol K)
Rotational constants (GHz): 1.072, 0.410, 0.342